# Computed conformers (gas phase, atoms numbered as in the SMILES, hydrogens last, from a machine-learned potential, ±0.004 eV)

## O=S(=O)(Nc1ncnc2c1CCN2)c1ccccn1

conformer: shape | ΔE (eV)
1: O1-S2-N4-C5 61°; S2-N4-C5-N6 136°; O1-S2-C14-C15 135° | 0.000
2: O1-S2-N4-C5 63°; S2-N4-C5-N6 132°; O1-S2-C14-C15 137° | 0.000
3: O1-S2-N4-C5 175°; S2-N4-C5-N6 -117°; O1-S2-C14-C15 125° | 0.007
4: O1-S2-N4-C5 170°; S2-N4-C5-N6 -123°; O1-S2-C14-C15 123° | 0.009
5: O1-S2-N4-C5 67°; S2-N4-C5-N6 136°; O1-S2-C14-C15 15° | 0.017

## O=S(=O)(Nc1ncnc2ccccc12)C1CC1

1: O1-S2-N4-C5 175°; S2-N4-C5-N6 21°; O1-S2-C15-C16 32° | 0.000
2: O1-S2-N4-C5 -50°; S2-N4-C5-N6 -15°; O1-S2-C15-C16 -99° | 0.001
3: O1-S2-N4-C5 -65°; S2-N4-C5-N6 -106°; O1-S2-C15-C16 32° | 0.019
4: O1-S2-N4-C5 -174°; S2-N4-C5-N6 105°; O1-S2-C15-C16 -35° | 0.051
5: O1-S2-N4-C5 161°; S2-N4-C5-N6 34°; O1-S2-C15-C16 -167° | 0.167

## O=S(=O)(Nc1ncncc1NO)c1cc2nocc2nn1

1: O1-S2-N4-C5 51°; S2-N4-C5-N6 104°; C9-C10-N11-O12 -16°; C10-N11-O12-H26 124°; O1-S2-C13-C14 8°; hydrogen bond N11-H···O1 2.01 Å | 0.000
2: O1-S2-N4-C5 59°; S2-N4-C5-N6 108°; C9-C10-N11-O12 -15°; C10-N11-O12-H26 123°; O1-S2-C13-C14 132°; hydrogen bond N11-H···O1 1.96 Å | 0.038
3: O1-S2-N4-C5 -179°; S2-N4-C5-N6 95°; C9-C10-N11-O12 38°; C10-N11-O12-H26 -128°; O1-S2-C13-C14 -125° | 0.083
4: O1-S2-N4-C5 153°; S2-N4-C5-N6 -128°; C9-C10-N11-O12 -35°; C10-N11-O12-H26 128°; O1-S2-C13-C14 128°; hydrogen bond N11-H···O3 2.09 Å | 0.118

## O=S(=O)(Nc1ncncn1)[C@@H]1Cc2cnnnc2N1

1: O1-S2-N4-C5 -159°; S2-N4-C5-N6 163°; O1-S2-C11-C12 -47° | 0.000
2: O1-S2-N4-C5 158°; S2-N4-C5-N6 -144°; O1-S2-C11-C12 -60°; hydrogen bond N19-H···N10 2.04 Å | 0.030
3: O1-S2-N4-C5 -37°; S2-N4-C5-N6 154°; O1-S2-C11-C12 -73° | 0.070
4: O1-S2-N4-C5 167°; S2-N4-C5-N6 29°; O1-S2-C11-C12 39° | 0.092

## O=S(=O)(Nc1ncncn1)c1cccc2occc12

1: O1-S2-N4-C5 -51°; S2-N4-C5-N6 176°; O1-S2-C11-C12 -165° | 0.000
2: O1-S2-N4-C5 177°; S2-N4-C5-N6 -172°; O1-S2-C11-C12 28° | 0.000
3: O1-S2-N4-C5 179°; S2-N4-C5-N6 -175°; O1-S2-C11-C12 -146° | 0.001
4: O1-S2-N4-C5 177°; S2-N4-C5-N6 7°; O1-S2-C11-C12 -149° | 0.001

## O=S(=O)(Nc1ncno1)[C@@H]1[C@@H](CO)CC[C@H]2CNCC[C@H](O)[C@H]21

1: O1-S2-N4-C5 46°; S2-N4-C5-N6 -175°; O1-S2-C10-C11 177°; C10-C11-C12-O13 -51°; C11-C12-O13-H30 84°; S2 on C10 axial; C12 on C11 axial; C17 on C16 equatorial; C21 on C23 axial; hydrogen bond O13-H···O22 2.04 Å | 0.000
2: O1-S2-N4-C5 44°; S2-N4-C5-N6 19°; O1-S2-C10-C11 177°; C10-C11-C12-O13 -51°; C11-C12-O13-H30 78°; S2 on C10 axial; C12 on C11 axial; C17 on C16 equatorial; C21 on C23 axial; hydrogen bond O13-H···O22 2.03 Å | 0.032
3: O1-S2-N4-C5 17°; S2-N4-C5-N6 35°; O1-S2-C10-C11 73°; C10-C11-C12-O13 -58°; C11-C12-O13-H30 -60°; S2 on C10 axial; C12 on C11 axial; C17 on C16 equatorial; C21 on C23 axial | 0.169
4: O1-S2-N4-C5 13°; S2-N4-C5-N6 -148°; O1-S2-C10-C11 73°; C10-C11-C12-O13 -170°; C11-C12-O13-H30 64°; S2 on C10 axial; C12 on C11 axial; C17 on C16 equatorial; C21 on C23 axial | 0.179
5: O1-S2-N4-C5 39°; S2-N4-C5-N6 45°; O1-S2-C10-C11 -168°; C10-C11-C12-O13 56°; C11-C12-O13-H30 -87°; hydrogen bond O13-H···N6 2.07 Å | 0.231